Calculated isomers (gas phase, 298.15 K):

**C16H17FN2 (±0.3 kcal/mol)**

isomer: enthalpy above the lowest of these (kcal/mol)
Cc1cccc(/C=N/c2cccc(N(C)C)c2)c1F: 0.0
Cc1cccc(/C=N\c2cccc(N(C)C)c2)c1F: 4.4

**C6H10N2O (±0.4 kcal/mol)**

CC(=O)N[C@@H](C)CC#N: 0.0
CC(C)c1cc(O)n[nH]1: 18.1
Cc1nnc(C(C)C)o1: 18.6

**C11H18N6O3 (±0.3 kcal/mol)**

CN1CC[C@@H](C(=O)Nc2cnc(NN)o2)C[C@@H]1/C=N/O: 0.0
CN1CC[C@@H](C(=O)Nc2cnc(NN)o2)C[C@H]1/C=N/O: 0.5
CN1CC[C@@H](C(=O)Nc2cnc(NN)o2)C[C@H]1/C=N\O: 2.0
CN1CC[C@@H](C(=O)Nc2cnc(NN)o2)C[C@@H]1/C=N\O: 2.8

**C9H11ClN2O2 (±0.6 kcal/mol)**

NC(=O)[C@@](N)(O)Cc1ccc(Cl)cc1: 0.0
N[C@@H](C(=O)NCO)c1ccc(Cl)cc1: 12.9
COCNC(=O)Nc1ccc(Cl)cc1: 17.5
Nc1ccc(CC[C@@H](Cl)[N+](=O)[O-])cc1: 79.9

**C6H6FNO (±0.4 kcal/mol)**

N#CC/C=C/C(=O)CF: 0.0
C=C[C@@H](F)O/C=C/C#N: 13.1
CC#C/C=N\C(=O)CF: 28.0
C#C/C=N/C(=O)CCF: 29.6

**C17H20N2O4 (±0.3 kcal/mol)**

C#COC[C@@]1(/N=C/c2ccnc(C)c2)[C@@H](CC)O[C@@H]2OCO[C@@H]21: 0.0
C#COC[C@]1(/N=C/c2ccnc(C)c2)[C@@H]2OCO[C@@H]2O[C@@H]1CC: 1.4
C#COC[C@@]1(/N=C\c2ccnc(C)c2)[C@@H](CC)O[C@@H]2OCO[C@@H]21: 8.0
C#COC[C@@]1(/N=C\c2ccnc(C)c2)[C@H](CC)O[C@@H]2OCO[C@H]21: 33.7